Calculated tautomers (isolated molecules, 298.15 K, ±0.4 kcal/mol):

tautomer A	tautomer B	ΔH (A to B) (kcal/mol)	ΔG (A to B) (kcal/mol)	B at equilibrium (%)
CS(=O)CSC=[N+]([O-])O	CS(=O)CSC[N+](=O)[O-]	-11.7	-11.7	>99
CSCSC=C(O)O	CSCSCC(=O)O	-18.8	-19.2	>99
CSCSC=C(N)O	CSCSCC(N)=O	-18.7	-18.5	>99
CSCSCC(=N)O	CSCSCC(N)=O	-10.6	-10.9	>99
C=C(O)OCSCSC	CSCSCOC(C)=O	-28.4	-28.4	>99